# Calculated electron affinities of radicals (gas phase, 298.15 K, ±0.5 kcal/mol)

radical	anion	electron affinity (kcal/mol)
N#C[C]1CC(C(F)(F)F)CO1	N#C[C-]1CC(C(F)(F)F)CO1	33.8
N#C[C]1CC(C(N)=O)CO1	N#C[C-]1CC(C(N)=O)CO1	36.0
N#C[C]1CC(C(=O)O)CO1	N#C[C-]1CC(C(=O)O)CO1	37.0
N#CC1C[C](C(N)=O)CO1	N#CC1C[C-](C(N)=O)CO1	47.8
N#CC1C[C](C(=O)O)CO1	N#CC1C[C-](C(=O)O)CO1	52.4
FC(F)(F)C1COC([S])C1	FC(F)(F)C1COC([S-])C1	61.2
N#CC1CC(C([NH])=O)CO1	N#CC1CC(C([NH-])=O)CO1	78.9
N#CC1CC(C([O])=O)CO1	N#CC1CC(C(=O)[O-])CO1	92.9